# Conformers (computed, gas phase, atoms numbered as in the SMILES, hydrogens last, ±0.4 kJ/mol)

## CN(N)[C@](N)(O)c1nc(CC(=O)[C@H]2CCNC2)no1

| conformer | shape | relative energy (kJ/mol) |
| --- | --- | --- |
| 1 | C1-N2-N3-H23 81°; C1-N2-C4-N5 -69°; N2-C4-N5-H25 108°; N2-C4-O6-H27 -43°; N2-C4-C7-N8 -120° | 0.00 |
| 2 | C1-N2-N3-H23 -36°; C1-N2-C4-N5 -66°; N2-C4-N5-H25 -73°; N2-C4-O6-H27 -32°; N2-C4-C7-N8 -144° | 0.48 |
| 3 | C1-N2-N3-H23 -80°; C1-N2-C4-N5 -175°; N2-C4-N5-H25 65°; N2-C4-O6-H27 -105°; N2-C4-C7-N8 115°; hydrogen bond O6-H···N8 2.14 Å | 3.01 |
| 4 | C1-N2-N3-H23 -74°; C1-N2-C4-N5 -71°; N2-C4-N5-H25 99°; N2-C4-O6-H27 139°; N2-C4-C7-N8 -103° | 4.26 |
| 5 | C1-N2-N3-H23 -80°; C1-N2-C4-N5 -54°; N2-C4-N5-H25 89°; N2-C4-O6-H27 35°; N2-C4-C7-N8 -107° | 5.72 |

## CN(N)[C@](N)(O)c1nc(CC(=O)[C@@H]2CCNC2)no1

| conformer | shape | relative energy (kJ/mol) |
| --- | --- | --- |
| 1 | C1-N2-N3-H23 -37°; C1-N2-C4-N5 -66°; N2-C4-N5-H25 166°; N2-C4-O6-H27 -31°; N2-C4-C7-N8 -138° | 0.00 |
| 2 | C1-N2-N3-H23 -41°; C1-N2-C4-N5 -62°; N2-C4-N5-H25 177°; N2-C4-O6-H27 -36°; N2-C4-C7-N8 21° | 5.10 |
| 3 | C1-N2-N3-H23 -80°; C1-N2-C4-N5 -54°; N2-C4-N5-H25 92°; N2-C4-O6-H27 35°; N2-C4-C7-N8 -117° | 7.13 |
| 4 | C1-N2-N3-H23 -79°; C1-N2-C4-N5 174°; N2-C4-N5-H25 165°; N2-C4-O6-H27 75°; N2-C4-C7-N8 -12° | 11.52 |
| 5 | C1-N2-N3-H23 -40°; C1-N2-C4-N5 180°; N2-C4-N5-H25 77°; N2-C4-O6-H27 153°; N2-C4-C7-N8 -77° | 13.99 |

## NC/C=C\F

| conformer | shape | relative energy (kJ/mol) |
| --- | --- | --- |
| 1 | H6-N1-C2-C3 67°; N1-C2-C3-C4 -126° | 0.00 |
| 2 | H6-N1-C2-C3 -60°; N1-C2-C3-C4 -117° | 0.79 |
| 3 | H6-N1-C2-C3 178°; N1-C2-C3-C4 -130° | 5.99 |
| 4 | H6-N1-C2-C3 -59°; N1-C2-C3-C4 1° | 7.33 |

## O=C(O)[C@H]1CO[C@H](c2ccccc2)C1

| conformer | shape | relative energy (kJ/mol) |
| --- | --- | --- |
| 1 | O1-C2-O3-H15 -1°; O1-C2-C4-C5 -34°; O6-C7-C8-C9 -30° | 0.00 |
| 2 | O1-C2-O3-H15 1°; O1-C2-C4-C5 -108°; O6-C7-C8-C9 -28° | 0.25 |
| 3 | O1-C2-O3-H15 -1°; O1-C2-C4-C5 -19°; O6-C7-C8-C9 178° | 1.13 |
| 4 | O1-C2-O3-H15 0°; O1-C2-C4-C5 -108°; O6-C7-C8-C9 173° | 1.29 |
| 5 | O1-C2-O3-H15 -178°; O1-C2-C4-C5 141°; O6-C7-C8-C9 0°; hydrogen bond O3-H···O6 1.88 Å | 8.78 |

## O=C(O)[C@H]1CO[C@@H](c2ccccc2)C1

| conformer | shape | relative energy (kJ/mol) |
| --- | --- | --- |
| 1 | O1-C2-O3-H15 -1°; O1-C2-C4-C5 -34°; O6-C7-C8-C9 28° | 0.00 |
| 2 | O1-C2-O3-H15 0°; O1-C2-C4-C5 -70°; O6-C7-C8-C9 -147° | 0.62 |
| 3 | O1-C2-O3-H15 -179°; O1-C2-C4-C5 4°; O6-C7-C8-C9 -153° | 19.61 |
| 4 | O1-C2-O3-H15 -179°; O1-C2-C4-C5 -83°; O6-C7-C8-C9 29° | 22.87 |

## N#C/C=C/C(=O)CCF

| conformer | shape | relative energy (kJ/mol) |
| --- | --- | --- |
| 1 | C3-C4-C5-O6 0°; C4-C5-C7-C8 -180°; C5-C7-C8-F9 179° | 0.00 |
| 2 | C3-C4-C5-O6 -180°; C4-C5-C7-C8 -180°; C5-C7-C8-F9 -180° | 2.20 |
| 3 | C3-C4-C5-O6 5°; C4-C5-C7-C8 -85°; C5-C7-C8-F9 64° | 2.42 |
| 4 | C3-C4-C5-O6 -167°; C4-C5-C7-C8 -96°; C5-C7-C8-F9 68° | 3.19 |
| 5 | C3-C4-C5-O6 -6°; C4-C5-C7-C8 -61°; C5-C7-C8-F9 -59° | 6.08 |